## Geometry and vibrations (computed, gas phase, Å, at the energy minimum)

### CS[C@@]1(N(C)c2[nH]ccc2S(C)(=O)=O)CCCOC1, C12H20N2O3S2

39
CS[C@@]1(N(C)c2[nH]ccc2S(C)(=O)=O)CCCOC1 C12H20N2O3S2
H -2.45 1.22 -1.04
C 0.82 0.88 -1.10
H 0.48 -2.51 -1.54
H -2.06 -1.93 0.96
H 3.39 -0.16 0.61
S -1.17 -0.27 -2.67
H 0.37 0.99 -4.07
C 2.71 -0.22 -0.24
C 1.01 -1.56 -1.45
C -2.26 1.89 2.08
O -1.11 0.29 4.42
H 1.34 1.07 -2.05
S -0.43 0.08 3.18
H 0.17 1.73 -0.89
H 1.54 -1.79 0.63
C -1.34 -1.99 0.15
H 0.58 -0.77 -4.27
C -1.39 0.77 1.92
C 2.03 -1.57 -0.33
H 1.52 -1.39 -2.41
H -0.57 -2.70 0.45
C 1.03 1.08 3.19
H -0.82 0.05 -4.97
C -2.77 2.18 0.84
C -0.14 0.03 -4.12
H -3.45 2.94 0.52
C -1.41 0.40 0.58
H 3.28 -0.01 -1.15
O -0.04 -1.25 2.80
H 1.48 1.04 2.20
H -2.47 2.40 3.00
H 1.68 0.65 3.95
H -1.84 -2.35 -0.75
H 2.78 -2.34 -0.51
N -2.26 1.26 -0.05
O 1.76 0.82 -0.04
N -0.77 -0.66 -0.05
C 0.02 -0.41 -1.23
H 0.74 2.09 3.46

Harmonic vibrations (cm^-1): 30, 34, 56, 73, 100, 125, 129, 131, 146, 168, 176, 191, 215, 229, 240, 250, 270, 298, 321, 340, 346, 360, 384, 417, 422, 454, 484, 516, 538, 550, 572, 604, 627, 664, 708, 732, 748, 770, 788, 862, 869, 873, 891, 910, 935, 950, 972, 981, 982, 989, 1013, 1046, 1052, 1065, 1096, 1126, 1141, 1152, 1158, 1175, 1194, 1203, 1234, 1249, 1255, 1272, 1328, 1339, 1346, 1353, 1358, 1362, 1373, 1391, 1399, 1419, 1438, 1459, 1462, 1467, 1477, 1480, 1482, 1488, 1490, 1495, 1501, 1510, 1516, 1526, 1620, 2977, 3010, 3015, 3048, 3050, 3052, 3054, 3097, 3102, 3109, 3116, 3124, 3143, 3147, 3160, 3161, 3171, 3261, 3279, 3596
Zero-point energy: 847 kJ/mol
Entropy at 298.15 K (vibrations below 60 cm^-1 counted as 60): 598.9 J/(mol K)
Rotational constants (GHz): 0.525, 0.270, 0.222

### C#CC/C(=C\C=C)C(=O)OC, C9H10O2

21
C#CC/C(=C\C=C)C(=O)OC C9H10O2
H -0.65 1.94 -3.11
H 0.71 1.22 -4.13
H -1.62 1.46 3.44
C 1.60 -0.87 0.33
O -0.03 -0.39 2.59
O -1.48 0.88 1.45
H -2.54 0.02 3.01
C 1.38 -2.15 -0.34
C 0.39 0.03 0.28
C -0.37 0.14 1.55
C 1.17 -3.19 -0.92
H 2.45 -0.37 -0.14
H 1.86 -1.05 1.37
H -3.08 1.62 2.43
C 0.21 1.29 -3.18
H 0.99 -4.11 -1.41
C -0.02 0.68 -0.82
H -0.90 1.30 -0.76
H 1.50 -0.05 -2.21
C -2.22 1.00 2.67
C 0.64 0.60 -2.11

Harmonic vibrations (cm^-1): 30, 50, 80, 125, 137, 159, 169, 218, 246, 312, 349, 367, 370, 408, 473, 578, 644, 652, 671, 725, 787, 854, 914, 938, 952, 961, 996, 1017, 1022, 1113, 1186, 1209, 1224, 1246, 1303, 1323, 1333, 1399, 1460, 1480, 1481, 1496, 1509, 1639, 1689, 1762, 2176, 3059, 3065, 3116, 3148, 3149, 3178, 3180, 3190, 3247, 3464
Zero-point energy: 437 kJ/mol
Entropy at 298.15 K (vibrations below 60 cm^-1 counted as 60): 455.4 J/(mol K)
Rotational constants (GHz): 1.336, 0.775, 0.538